# Conformers, computed (gas phase, atoms numbered as in the SMILES, hydrogens last, machine-learned potential, ±0.4 kJ/mol)

## C(#C[C@@]12CCNC[C@@H]1CCNC2)n1cnc2ccncc21

conformer	shape	energy above the lowest (kJ/mol)
1	C2 on C3 equatorial; C12 on C3 axial; C9 on C8 equatorial; C2 on C3 axial; C4 on C3 equatorial; C7 on C8 axial	0.0
2	C2 on C3 equatorial; C12 on C3 axial; C9 on C8 equatorial; C2 on C3 axial; C4 on C3 equatorial; C7 on C8 axial	3.0
3	differs in other angles	22.6
4	differs in other angles	24.4
5	differs in other angles	27.6

## C(#C[C@@]12CCNC[C@H]1CCNC2)n1cnc2ccncc21

conformer	shape	energy above the lowest (kJ/mol)
1	C2 on C3 axial; C12 on C3 equatorial; C9 on C8 equatorial; C2 on C3 axial; C4 on C3 equatorial; C7 on C8 equatorial	0.0
2	C2 on C3 axial; C12 on C3 equatorial; C9 on C8 equatorial; C2 on C3 axial; C4 on C3 equatorial; C7 on C8 equatorial	0.7
3	differs in other angles	24.6

## C(#C[C@@]12CO[C@@H]1CCCO2)[C@H]1O[C@@H](/N=N/c2cscn2)CS1

conformer	shape	energy above the lowest (kJ/mol)
1	O12-C13-N14-N15 -145°; N14-N15-C16-C17 -1°	0.0
2	O12-C13-N14-N15 -146°; N14-N15-C16-C17 4°	0.0
3	O12-C13-N14-N15 -149°; N14-N15-C16-C17 1°	0.1
4	O12-C13-N14-N15 -152°; N14-N15-C16-C17 -5°	0.9
5	O12-C13-N14-N15 -147°; N14-N15-C16-C17 -178°	3.2

## C(#C[C@@]12CO[C@H]1CCCO2)[C@@H]1O[C@H](/N=N/c2cscn2)CS1

conformer	shape	energy above the lowest (kJ/mol)
1	O12-C13-N14-N15 152°; N14-N15-C16-C17 6°; C2 on C3 axial; C4 on C3 equatorial; O5 on C6 equatorial	0.0
2	O12-C13-N14-N15 146°; N14-N15-C16-C17 -4°; C2 on C3 axial; C4 on C3 equatorial; O5 on C6 equatorial	0.2
3	O12-C13-N14-N15 146°; N14-N15-C16-C17 -5°; C2 on C3 axial; C4 on C3 equatorial; O5 on C6 equatorial	1.7
4	O12-C13-N14-N15 139°; N14-N15-C16-C17 174°; C2 on C3 axial; C4 on C3 equatorial; O5 on C6 equatorial	2.6
5	O12-C13-N14-N15 149°; N14-N15-C16-C17 -179°; C2 on C3 axial; C4 on C3 equatorial; O5 on C6 equatorial	4.1